Effects of one substituent (computed, isolated molecules, 298.15 K, ±0.5 kcal/mol):

**Bond dissociation enthalpy**

substituent: molecule | product | bond dissociation enthalpy (kcal/mol)
methylsulfonyl: CCC(N)CS(C)(=O)=O | CC[C](N)CS(C)(=O)=O + [H] | 88.5
dimethylamino: CCC(N)CN(C)C | CC[C](N)CN(C)C + [H] | 90.0
mercapto: CCC(N)CS | CC[C](N)CS + [H] | 90.3
carboxymethyl: CCC(N)CCC(=O)O | CC[C](N)CCC(=O)O + [H] | 90.8
trifluoromethyl: CCC(N)CC(F)(F)F | CC[C](N)CC(F)(F)F + [H] | 91.1
H: CCC(C)N | CC[C](C)N + [H] | 91.3
4-(trifluoromethyl)phenyl: CCC(N)Cc1ccc(C(F)(F)F)cc1 | CC[C](N)Cc1ccc(C(F)(F)F)cc1 + [H] | 91.5
allyl: C=CCCC(N)CC | C=CCC[C](N)CC + [H] | 91.5
hydroxy: CCC(N)CO | CC[C](N)CO + [H] | 92.1

propynyl: CC#CCc1cccc(OC(C)=O)c1 | CC#CCc1cc[c]c(OC(C)=O)c1 + [H] | 113.3
amino: CC(=O)Oc1cccc(CN)c1 | CC(=O)Oc1[c]ccc(CN)c1 + [H] | 114.1
H: CC(=O)Oc1cccc(C)c1 | CC(=O)Oc1[c]ccc(C)c1 + [H] | 114.1
hydroxy: CC(=O)Oc1cccc(CO)c1 | CC(=O)Oc1[c]ccc(CO)c1 + [H] | 114.1
ethyl: CCCc1cccc(OC(C)=O)c1 | CCCc1cc[c]c(OC(C)=O)c1 + [H] | 114.4
2-oxopropyl: CC(=O)CCc1cccc(OC(C)=O)c1 | CC(=O)CCc1cc[c]c(OC(C)=O)c1 + [H] | 114.4
acetyl: CC(=O)Cc1cccc(OC(C)=O)c1 | CC(=O)Cc1cc[c]c(OC(C)=O)c1 + [H] | 114.7
benzyl: CC(=O)Oc1cccc(CCc2ccccc2)c1 | CC(=O)Oc1[c]ccc(CCc2ccccc2)c1 + [H] | 114.8
2-hydroxyethyl: CC(=O)Oc1cccc(CCCO)c1 | CC(=O)Oc1[c]ccc(CCCO)c1 + [H] | 115.0
2-thienyl: CC(=O)Oc1cccc(Cc2cccs2)c1 | CC(=O)Oc1[c]ccc(Cc2cccs2)c1 + [H] | 115.0
cyanomethyl: CC(=O)Oc1cccc(CCC#N)c1 | CC(=O)Oc1[c]ccc(CCC#N)c1 + [H] | 115.0
carboxymethyl: CC(=O)Oc1cccc(CCC(=O)O)c1 | CC(=O)Oc1[c]ccc(CCC(=O)O)c1 + [H] | 115.0
hydroxymethyl: CC(=O)Oc1cccc(CCO)c1 | CC(=O)Oc1[c]ccc(CCO)c1 + [H] | 115.0

**Hydrolysis of the C(=O)-N bond with O**

substituent: molecule | product | reaction enthalpy (kcal/mol)
trifluoromethyl: O=C(NCC(F)(F)F)OCBr | NCC(F)(F)F + O=C(O)OCBr | 4.7
fluoro: O=C(NCF)OCBr | NCF + O=C(O)OCBr | 5.0
bromo: O=C(NCBr)OCBr | NCBr + O=C(O)OCBr | 5.2
chloro: O=C(NCCl)OCBr | NCCl + O=C(O)OCBr | 5.3
cyano: N#CCNC(=O)OCBr | N#CCN + O=C(O)OCBr | 6.2
nitro: O=C(NC[N+](=O)[O-])OCBr | NC[N+](=O)[O-] + O=C(O)OCBr | 7.0
vinyl: C=CCNC(=O)OCBr | C=CCN + O=C(O)OCBr | 7.8
ethynyl: C#CCNC(=O)OCBr | C#CCN + O=C(O)OCBr | 7.9
H: CNC(=O)OCBr | CN + O=C(O)OCBr | 8.0
carboxy: O=C(O)CNC(=O)OCBr | NCC(=O)O + O=C(O)OCBr | 8.1
formyl: O=CCNC(=O)OCBr | NCC=O + O=C(O)OCBr | 8.3
acetyl: CC(=O)CNC(=O)OCBr | CC(=O)CN + O=C(O)OCBr | 8.5
methoxycarbonyl: COC(=O)CNC(=O)OCBr | COC(=O)CN + O=C(O)OCBr | 8.5
methoxy: COCNC(=O)OCBr | COCN + O=C(O)OCBr | 8.7
methylsulfonyl: CS(=O)(=O)CNC(=O)OCBr | CS(=O)(=O)CN + O=C(O)OCBr | 8.7
mercapto: O=C(NCS)OCBr | NCS + O=C(O)OCBr | 8.8
aminomethyl: NCCNC(=O)OCBr | NCCN + O=C(O)OCBr | 8.9
methyl: CCNC(=O)OCBr | CCN + O=C(O)OCBr | 8.9
hydroxymethyl: O=C(NCCO)OCBr | NCCO + O=C(O)OCBr | 9.0
hydroxy: O=C(NCO)OCBr | NCO + O=C(O)OCBr | 9.3
ethyl: CCCNC(=O)OCBr | CCCN + O=C(O)OCBr | 9.3
methylthio: CSCNC(=O)OCBr | CSCN + O=C(O)OCBr | 9.8
dimethylamino: CN(C)CNC(=O)OCBr | CN(C)CN + O=C(O)OCBr | 10.0
phenyl: O=C(NCc1ccccc1)OCBr | NCc1ccccc1 + O=C(O)OCBr | 10.3
amino: NCNC(=O)OCBr | NCN + O=C(O)OCBr | 10.7
cyclopropyl: O=C(NCC1CC1)OCBr | NCC1CC1 + O=C(O)OCBr | 10.7
benzyl: O=C(NCCc1ccccc1)OCBr | NCCc1ccccc1 + O=C(O)OCBr | 10.8
isopropyl: CC(C)CNC(=O)OCBr | CC(C)CN + O=C(O)OCBr | 11.2
tert-butyl: CC(C)(C)CNC(=O)OCBr | CC(C)(C)CN + O=C(O)OCBr | 11.4